# Geometry and vibrations (calculated, isolated molecules, Å, at the energy minimum)

## CC[C@@H]1CC[C@@H](B(O)O)C1=O, C7H13BO3

Frequencies (harmonic, cm-1): 40, 77, 90, 107, 172, 206, 240, 268, 300, 368, 401, 408, 493, 528, 614, 637, 644, 676, 750, 771, 811, 844, 866, 898, 936, 1011, 1019, 1029, 1044, 1070, 1082, 1085, 1123, 1152, 1191, 1210, 1238, 1261, 1278, 1298, 1337, 1345, 1360, 1376, 1377, 1424, 1448, 1496, 1499, 1506, 1514, 1520, 1757, 3028, 3031, 3042, 3043, 3062, 3068, 3083, 3102, 3117, 3126, 3129, 3707, 3852
Zero-point energy: 535.8 kJ/mol
Entropy at 298.15 K (vibrations below 60 cm^-1 counted as 60): 435.9 J/(mol K)
Rotational constants (GHz): 2.029, 0.746, 0.595

24
C7H13BO3
O 0.94 1.76 0.46
H -2.96 2.49 -0.99
C 0.46 0.67 0.21
H -1.23 -1.73 0.69
H -0.83 -1.73 -1.71
C -1.90 2.23 -1.04
B 2.02 -0.78 1.59
H -2.17 0.32 -0.08
H 0.27 -2.63 0.58
C -0.19 -1.66 0.39
H -2.25 0.25 -1.82
H -1.39 2.72 -0.22
O 2.44 -2.06 1.78
H 2.47 1.09 1.57
H 0.90 -1.50 -1.47
H -1.49 2.63 -1.97
C 0.52 -0.52 1.14
H 0.22 0.78 -1.92
H 0.01 -0.24 2.07
C -0.09 -1.24 -1.08
O 2.88 0.25 1.80
C -0.25 0.28 -1.07
C -1.72 0.72 -0.99
H 3.35 -2.09 2.08

## CC[C@@H]1CC[C@H](C(=O)O)C1=O, C8H12O3

Frequencies (harmonic, cm-1): 36, 82, 90, 129, 171, 229, 238, 300, 333, 372, 433, 491, 532, 614, 625, 640, 723, 740, 774, 809, 873, 901, 941, 960, 978, 1012, 1062, 1086, 1105, 1142, 1183, 1192, 1208, 1220, 1258, 1285, 1303, 1314, 1334, 1347, 1360, 1394, 1421, 1421, 1494, 1496, 1507, 1511, 1515, 1773, 1840, 2990, 3037, 3038, 3041, 3059, 3070, 3087, 3113, 3120, 3124, 3142, 3597
Zero-point energy: 509.7 kJ/mol
Entropy at 298.15 K (vibrations below 60 cm^-1 counted as 60): 426.0 J/(mol K)
Rotational constants (GHz): 1.990, 0.739, 0.622

23
C8H12O3
C -1.59 -0.78 -2.22
H 0.27 1.02 -2.60
C 0.64 0.39 -1.79
H -0.04 -0.80 2.51
C 0.81 1.17 2.75
C -0.00 0.14 1.97
C -0.20 -1.19 -0.17
C 0.55 -0.11 0.58
H 1.68 0.15 -1.98
H 0.27 -1.75 -2.17
H -2.00 -2.28 -1.13
H 0.42 1.31 3.75
H -0.47 1.56 -0.34
H 1.58 -0.46 0.65
O -1.94 0.09 -2.96
H 1.85 0.85 2.84
O -0.79 -2.13 0.32
C -0.17 -0.89 -1.66
C 0.50 1.06 -0.41
H 0.81 2.14 2.25
O -2.42 -1.77 -1.85
H 1.28 1.80 -0.23
H -1.04 0.48 1.88

## CC[C@@H]1CC[C@@H](C(F)(F)F)C1=O, C8H11F3O

Frequencies (harmonic, cm-1): 28, 62, 88, 129, 147, 178, 232, 259, 294, 324, 359, 376, 480, 523, 540, 575, 590, 669, 753, 754, 780, 873, 890, 923, 955, 990, 998, 1035, 1077, 1114, 1138, 1170, 1181, 1195, 1215, 1230, 1283, 1286, 1287, 1312, 1330, 1343, 1362, 1391, 1403, 1420, 1497, 1501, 1509, 1513, 1515, 1808, 2994, 3032, 3035, 3037, 3059, 3068, 3087, 3112, 3119, 3122, 3132
Zero-point energy: 482.6 kJ/mol
Entropy at 298.15 K (vibrations below 60 cm^-1 counted as 60): 446.6 J/(mol K)
Rotational constants (GHz): 1.995, 0.542, 0.474

23
C8H11F3O
C -0.31 1.34 1.12
C 0.29 -0.68 -0.06
H 0.52 -2.19 -1.55
H -1.13 -1.95 -1.03
C -0.10 -2.02 -0.67
H 0.67 1.54 1.56
H -0.62 -3.03 1.18
F 0.42 3.33 -1.94
H -1.62 -0.36 0.87
H 1.06 -3.25 0.68
H -1.05 1.90 1.68
C 0.52 2.95 -0.67
C 0.03 -3.17 0.32
H -1.30 1.90 -0.74
H -0.34 -0.65 2.04
F 0.12 3.99 0.08
H -0.24 -4.11 -0.15
O 0.53 0.39 -2.24
C 0.24 0.46 -1.07
C -0.57 -0.17 1.09
H 1.33 -0.72 0.27
C -0.28 1.72 -0.36
F 1.83 2.77 -0.41

## CC[C@@H]1CC[C@@H](C)C1=O, C8H14O

Frequencies (harmonic, cm-1): 44, 92, 165, 177, 202, 233, 252, 317, 340, 399, 498, 550, 565, 701, 746, 778, 861, 901, 915, 950, 972, 1000, 1017, 1028, 1070, 1125, 1159, 1178, 1188, 1212, 1222, 1279, 1294, 1311, 1321, 1333, 1351, 1373, 1389, 1413, 1418, 1495, 1498, 1504, 1505, 1507, 1510, 1515, 1793, 2994, 3002, 3028, 3032, 3035, 3036, 3041, 3084, 3105, 3109, 3111, 3114, 3118, 3132
Zero-point energy: 542.0 kJ/mol
Entropy at 298.15 K (vibrations below 60 cm^-1 counted as 60): 400.6 J/(mol K)
Rotational constants (GHz): 3.008, 1.108, 0.857

23
C8H14O
H -0.74 -2.19 -0.15
C -0.86 0.53 0.61
H 1.32 1.93 1.37
H 3.63 1.89 0.42
H 0.86 -0.50 1.25
H -3.63 -1.27 -0.49
C -0.76 -1.36 -0.86
H -1.04 -1.77 -1.83
H 3.27 0.34 1.18
H -3.58 0.08 0.65
H -2.83 -1.46 1.06
C 1.52 1.38 0.45
H 3.22 0.49 -0.57
C -1.72 -0.28 -0.36
C 0.61 0.17 0.41
C 0.61 -0.66 -0.88
H 0.66 0.01 -1.74
H 1.26 2.04 -0.38
O -1.28 1.33 1.41
C 3.00 1.00 0.36
H 1.44 -1.35 -0.94
H -1.93 0.40 -1.19
C -3.02 -0.76 0.25

## CC[C@@H]1CC[C@@H](CC)C1=O, C9H16O

Frequencies (harmonic, cm-1): 34, 84, 97, 153, 165, 185, 233, 251, 305, 327, 351, 404, 528, 552, 561, 731, 744, 774, 783, 880, 901, 920, 953, 976, 983, 1015, 1038, 1063, 1082, 1130, 1161, 1179, 1186, 1212, 1216, 1274, 1285, 1285, 1310, 1326, 1335, 1348, 1363, 1386, 1391, 1418, 1418, 1495, 1496, 1498, 1506, 1508, 1511, 1515, 1515, 1792, 2994, 2994, 3026, 3032, 3033, 3034, 3036, 3036, 3084, 3085, 3107, 3110, 3110, 3111, 3118, 3118
Zero-point energy: 617.0 kJ/mol
Entropy at 298.15 K (vibrations below 60 cm^-1 counted as 60): 423.0 J/(mol K)
Rotational constants (GHz): 2.863, 0.742, 0.617

26
C9H16O
C -1.23 -0.33 -0.59
H 3.16 0.10 0.26
H -1.42 0.83 2.71
C 3.21 -0.62 -1.77
C -0.95 0.52 0.65
C 0.08 -0.29 -1.37
H -3.87 0.40 2.54
H -2.08 0.03 -1.17
C -1.82 0.25 1.87
C -3.28 0.58 1.64
H -3.70 -0.03 0.84
C 1.16 -0.40 -0.29
C 2.54 0.14 -0.63
H -3.40 1.62 1.36
H 3.31 -1.68 -1.52
H 2.44 1.20 -0.90
O 1.12 0.61 1.91
H 0.15 -1.06 -2.13
H 1.25 -1.46 -0.01
H -1.71 -0.80 2.15
H -1.45 -1.36 -0.29
H 4.20 -0.23 -1.97
H -1.04 1.58 0.38
C 0.53 0.29 0.91
H 2.63 -0.55 -2.69
H 0.18 0.68 -1.88

## CC[C@@H]1CC[C@@H](N)C1=O, C7H13NO

Frequencies (harmonic, cm-1): 49, 95, 166, 180, 235, 243, 282, 315, 354, 420, 501, 559, 571, 722, 748, 779, 856, 894, 910, 936, 980, 990, 1017, 1062, 1095, 1128, 1167, 1186, 1195, 1211, 1232, 1279, 1296, 1318, 1331, 1353, 1365, 1384, 1402, 1419, 1496, 1500, 1507, 1511, 1514, 1650, 1799, 2930, 3007, 3030, 3034, 3037, 3055, 3084, 3111, 3112, 3116, 3119, 3497, 3596
Zero-point energy: 514.0 kJ/mol
Entropy at 298.15 K (vibrations below 60 cm^-1 counted as 60): 396.8 J/(mol K)
Rotational constants (GHz): 3.050, 1.114, 0.862

22
C7H13NO
C 0.46 -0.20 1.83
H -0.56 -1.88 0.87
C 0.11 -0.35 -0.56
C -1.45 -1.56 -2.14
N 1.94 1.85 1.75
O 1.34 1.71 -1.00
H 0.04 -0.19 2.83
H -2.12 -1.45 -2.98
H -2.01 -2.02 -1.32
C 0.74 1.20 1.28
H -1.48 -0.38 0.90
H 0.92 -1.03 -0.84
H -1.66 0.46 -1.44
C -0.86 -0.22 -1.72
H -0.66 -2.26 -2.42
C -0.48 -0.80 0.78
H 1.78 2.37 2.60
C 0.80 0.96 -0.22
H 1.40 -0.75 1.87
H 2.26 2.50 1.04
H -0.34 0.24 -2.56
H -0.17 1.80 1.43